# Enthalpies of isomers, calculated (isolated molecules, 298.15 K, machine-learned potential, ±0.009 eV)

## C6H10ClNO

isomer: ΔH relative to the lowest isomer listed (eV)
NC(=O)[C@@H]1CCC[C@H]1Cl: 0.000
NC(=O)[C@@H]1CCC[C@@H]1Cl: 0.068

## C10H12F2

C#C[C@@H](C=C)C[C@H](C=C)C(F)F: 0.025
C#C[C@@H](C=C)C[C@@H](C=C)C(F)F: 0.000

## C7H10O3

C=CC(=O)/C=C/[C@@H](O)CO: 0.029
C=CC(=O)/C=C\[C@@H](O)CO: 0.000